Bond lengths and angles of CS(=O)(=O)CNCBr, computed (isolated molecules, atoms numbered as in the SMILES, hydrogens last)

bond	length (Å)
C1-S2	1.764
S2=O3	1.435
S2=O4	1.431
S2-C5	1.781
C5-N6	1.443
N6-C7	1.406
C7-Br8	2.008

angle	value (degrees)
C1-S2-O3	108.1
C1-S2-O4	108.9
C1-S2-C5	104.1
O3-S2-O4	120.7
O3-S2-C5	106.5
O4-S2-C5	107.4
S2-C5-N6	109.5
C5-N6-C7	115.4
N6-C7-Br8	114.6